Effects of one substituent, computed (gas phase, 298.15 K, ±2 kJ/mol)

**Bond dissociation enthalpy**

substituent	molecule	product	bond dissociation enthalpy (kJ/mol)
ethyl	CCCC(C)CN	[CH2]C(C)CCC + [NH2]	357
methyl	CCC(C)CN	[CH2]C(C)CC + [NH2]	357
H	CC(C)CN	[CH2]C(C)C + [NH2]	358
isopropyl	CC(C)CC(C)CN	[CH2]C(C)CC(C)C + [NH2]	358
aminomethyl	CC(CN)CCN	[CH2]C(C)CCN + [NH2]	359
vinyl	C=CCC(C)CN	[CH2]C(C)CC=C + [NH2]	359
fluoro	CC(CN)CF	[CH2]C(C)CF + [NH2]	359
phenyl	CC(CN)Cc1ccccc1	[CH2]C(C)Cc1ccccc1 + [NH2]	360
cyanomethyl	CC(CN)CCC#N	[CH2]C(C)CCC#N + [NH2]	360
chloromethyl	CC(CN)CCCl	[CH2]C(C)CCCl + [NH2]	360
trifluoromethoxy	CC(CN)COC(F)(F)F	[CH2]C(C)COC(F)(F)F + [NH2]	361
mercapto	CC(CN)CS	[CH2]C(C)CS + [NH2]	363
trifluoromethyl	CC(CN)CC(F)(F)F	[CH2]C(C)CC(F)(F)F + [NH2]	363
nitro	CC(CN)C[N+](=O)[O-]	[CH2]C(C)C[N+](=O)[O-] + [NH2]	364
acetoxy	CC(=O)OCC(C)CN	[CH2]C(C)COC(C)=O + [NH2]	365
acetyl	CC(=O)CC(C)CN	[CH2]C(C)CC(C)=O + [NH2]	365
2-hydroxyethyl	CC(CN)CCCO	[CH2]C(C)CCCO + [NH2]	365
carbamoyl	CC(CN)CC(N)=O	[CH2]C(C)CC(N)=O + [NH2]	368
methylsulfonyl	CC(CN)CS(C)(=O)=O	[CH2]C(C)CS(C)(=O)=O + [NH2]	369

substituent	molecule	product	bond dissociation enthalpy (kJ/mol)
silyl	NC(=O)CO[SiH2][SiH3]	NC(=O)CO[SiH][SiH3] + [H]	376
formyl	NC(=O)CO[SiH2]C=O	NC(=O)CO[SiH]C=O + [H]	378
H	NC(=O)CO[SiH3]	NC(=O)CO[SiH2] + [H]	389
allyl	C=CC[SiH2]OCC(N)=O	C=CC[SiH]OCC(N)=O + [H]	391
isopropenyl	C=C(C)[SiH2]OCC(N)=O	C=C(C)[SiH]OCC(N)=O + [H]	394
cyclopropyl	NC(=O)CO[SiH2]C1CC1	NC(=O)CO[SiH]C1CC1 + [H]	395
trifluoromethoxy	NC(=O)CO[SiH2]OC(F)(F)F	NC(=O)CO[SiH]OC(F)(F)F + [H]	399
acetoxy	CC(=O)O[SiH2]OCC(N)=O	CC(=O)O[SiH]OCC(N)=O + [H]	400
hydroxy	NC(=O)CO[SiH2]O	NC(=O)CO[SiH]O + [H]	407

**Proton affinity**

substituent	molecule	product	proton affinity (kJ/mol)
cyano	C=Cc1ccc(C#N)nn1	C=Cc1ccc(C#N)[nH+]n1	874
trifluoromethyl	C=Cc1ccc(C(F)(F)F)nn1	C=Cc1ccc(C(F)(F)F)[nH+]n1	890
fluoro	C=Cc1ccc(F)nn1	C=Cc1ccc(F)[nH+]n1	890
methylsulfonyl	C=Cc1ccc(S(C)(=O)=O)nn1	C=Cc1ccc(S(C)(=O)=O)[nH+]n1	900
formyl	C=Cc1ccc(C=O)nn1	C=Cc1ccc(C=O)[nH+]n1	905
chloro	C=Cc1ccc(Cl)nn1	C=Cc1ccc(Cl)[nH+]n1	908
bromo	C=Cc1ccc(Br)nn1	C=Cc1ccc(Br)[nH+]n1	913
carbamoyl	C=Cc1ccc(C(N)=O)nn1	C=Cc1ccc(C(N)=O)[nH+]n1	913
acetyl	C=Cc1ccc(C(C)=O)nn1	C=Cc1ccc(C(C)=O)[nH+]n1	922
H	C=Cc1cccnn1	C=Cc1ccc[nH+]n1	929
ethynyl	C#Cc1ccc(C=C)nn1	C#Cc1ccc(C=C)n[nH+]1	934
vinyl	C=Cc1ccc(C=C)nn1	C=Cc1ccc(C=C)[nH+]n1	948
methyl	C=Cc1ccc(C)nn1	C=Cc1ccc(C)[nH+]n1	950
hydroxymethyl	C=Cc1ccc(CO)nn1	C=Cc1ccc(CO)[nH+]n1	953
ethyl	C=Cc1ccc(CC)nn1	C=Cc1ccc(CC)[nH+]n1	954
amino	C=Cc1ccc(N)nn1	C=Cc1ccc(N)[nH+]n1	956
cyclopropyl	C=Cc1ccc(C2CC2)nn1	C=Cc1ccc(C2CC2)[nH+]n1	958
isopropyl	C=Cc1ccc(C(C)C)nn1	C=Cc1ccc(C(C)C)[nH+]n1	960
phenyl	C=Cc1ccc(-c2ccccc2)nn1	C=Cc1ccc(-c2ccccc2)[nH+]n1	961
aminomethyl	C=Cc1ccc(CN)nn1	C=Cc1ccc(CN)[nH+]n1	977